## Calculated tautomers (isolated molecules, 298.15 K, ±3 kJ/mol)

tautomer A: tautomer B | ΔH (A to B) (kJ/mol) | ΔG (A to B) (kJ/mol) | B at equilibrium (%)
COC(O)=C[Si](C)(c1nnon1)C(NO)B(O)O: COC(=O)C[Si](C)(c1nnon1)C(NO)B(O)O | -103 | -98 | >99
COC(=O)CC1=CN=CC(=O)C1: COC(=O)Cc1cncc(O)c1 | -81 | -78 | >99
COC(=O)C=C1C=NCC(O)=C1: COC(=O)Cc1cncc(O)c1 | -78 | -78 | >99
COC(=O)CC1=CC(=O)CN=C1: COC(=O)Cc1cncc(O)c1 | -71 | -67 | >99
COC(=O)C=C1C=NC=C(O)C1: COC(=O)Cc1cncc(O)c1 | -105 | -104 | >99
COC(=O)Cc1cnccc1N=c1cc[nH]nc1: COC(=O)Cc1cnccc1Nc1ccnnc1 | -20 | -18 | >99
COC(O)=Cc1cnccc1N=c1cc[nH]nc1: COC(=O)Cc1cnccc1Nc1ccnnc1 | -100 | -102 | >99
COC(O)=Cc1cnccc1Nc1ccnnc1: COC(=O)Cc1cnccc1Nc1ccnnc1 | -104 | -104 | >99
COC(O)=Cc1c[nH]ccc1=Nc1ccnnc1: COC(=O)Cc1cnccc1Nc1ccnnc1 | -112 | -111 | >99
COC(=O)C=C1C=NNC(B(O)O)=N1: COC(=O)Cc1cnnc(B(O)O)n1 | 3 | 3 | 21
COC(O)=Cc1cnnc(B(O)O)n1: COC(=O)Cc1cnnc(B(O)O)n1 | -36 | -41 | >99
COC(=O)C=C1C=NN=C(B(O)O)N1: COC(=O)Cc1cnnc(B(O)O)n1 | -4 | -5 | 88
COC(=O)N(C(=O)C(=C1C=C(Br)NN1)C(S)Br)C1COCO1: COC(=O)N(C(=O)C(c1cc(Br)n[nH]1)C(S)Br)C1COCO1 | -93 | -94 | >99
COC(=O)N(C(=O)C(C1=NN=C(Br)C1)C(S)Br)C1COCO1: COC(=O)N(C(=O)C(c1cc(Br)n[nH]1)C(S)Br)C1COCO1 | -88 | -87 | >99
COC(=O)N(C(O)=C(C1=NN=C(Br)C1)C(S)Br)C1COCO1: COC(=O)N(C(=O)C(c1cc(Br)n[nH]1)C(S)Br)C1COCO1 | -91 | -90 | >99
COC(=O)N(C(=O)C(=C1CC(Br)=NN1)C(S)Br)C1COCO1: COC(=O)N(C(=O)C(c1cc(Br)n[nH]1)C(S)Br)C1COCO1 | -68 | -66 | >99
COC(=O)N1CCCC(=C(O)O)C1: COC(=O)N1CCCC(C(=O)O)C1 | -87 | -91 | >99